**Heats of reaction (computed, isolated molecules, 298.15 K, ±0.6 to 1.3 kcal/mol)**

| reaction | heat of reaction (kcal/mol) | Gibbs energy of reaction (kcal/mol) |
| --- | --- | --- |
| CC(C)(COc1ccncn1)Sc1ncc(S(C)(=O)=O)cn1 + methane (C) ⇌ CC(C)(C)Sc1ncc(S(C)(=O)=O)cn1 + COc1ccncn1 | 5.4 | 1.7 |
| CC(C)(COc1ccncn1)Sc1ncc(S(C)(=O)=O)cn1 + chlorine (ClCl) ⇌ CC(C)(COc1ccncn1)Sc1ncc(S(=O)(=O)CCl)cn1 + hydrogen chloride (Cl) | -22.4 | -21.8 |
| CC(C)(CS(N)(=O)=O)c1nn[nH]n1 + chlorine (ClCl) ⇌ CC(CCl)(CS(N)(=O)=O)c1nn[nH]n1 + hydrogen chloride (Cl) | -28.1 | -27.4 |
| CC(C)(CS(N)(=O)=O)c1nnno1 + chlorine (ClCl) ⇌ CC(C)(c1nnno1)C(Cl)S(N)(=O)=O + hydrogen chloride (Cl) | -23.8 | -23.1 |
| CC(C)(CS(N)(=O)=O)c1nnno1 + methane (C) ⇌ ethane (CC) + CC(CS(N)(=O)=O)c1nnno1 | 3.9 | 2.6 |
| CC(C)(C[Si](C)(C)C(N)C(C)(C)CNN)c1cnc(CCO)o1 ⇌ C=Cc1ncc(C(C)(C)C[Si](C)(C)C(N)C(C)(C)CNN)o1 + water (O) | 9.1 | -2.0 |
| CC(C)(C[Si](C)(C)C(N)C(C)(C)CNN)c1cnc(CCO)o1 + chlorine (ClCl) ⇌ CC(C)(C[Si](C)(C)C(N)C(C)(C)CNN)c1oc(CCO)nc1Cl + hydrogen chloride (Cl) | -25.0 | -23.8 |
| CC(C)(C[Si](C)(C)C)C1(O)Cc2nscc2C(CO)(B(O)O)S1 ⇌ CC(C)(C[Si](C)(C)C)C1(O)Cc2nscc2C(C=O)(B(O)O)S1 + hydrogen ([H][H]) | 16.2 | 7.6 |
| CC(C)(C[Si](C)(C)C)C1(O)Cc2nscc2C(CO)(B(O)O)S1 + methane (C) ⇌ CC(C)C[Si](C)(C)C + CC1(O)Cc2nscc2C(CO)(B(O)O)S1 | 4.9 | -0.8 |
| CC(C)(C[Si](C)(C)C)c1ccccc1 + chlorine (ClCl) ⇌ CC(C)(C[Si](C)(C)CCl)c1ccccc1 + hydrogen chloride (Cl) | -27.1 | -26.2 |
| CC(C)(C[Si](C)(C)C)c1ccccc1 + nitric acid (O[N+](=O)[O-]) ⇌ CC(C)(C[Si](C)(C)C)c1ccccc1[N+](=O)[O-] + water (O) | -24.6 | -22.8 |
| CC(C)(Cc1nc(S)cnc1C(C=NO)(CO)NO)CC(F)F ⇌ CC(C)(Cc1nc(S)cnc1C(C=O)(C=NO)NO)CC(F)F + hydrogen ([H][H]) | 19.9 | 10.1 |
| CC(C)(Cc1nc(S)cnc1C(C=NO)(CO)NO)CC(F)F + nitric acid (O[N+](=O)[O-]) ⇌ CC(C)(Cc1nc(S)c([N+](=O)[O-])nc1C(C=NO)(CO)NO)CC(F)F + water (O) | -26.8 | -26.1 |
| CC(C)(Cl)c1cccc2scnc12 + nitric acid (O[N+](=O)[O-]) ⇌ CC(C)(Cl)c1cc([N+](=O)[O-])cc2scnc12 + water (O) | -29.4 | -27.9 |
| CC(C)(Cl)c1cccc2scnc12 + chlorine (ClCl) ⇌ CC(C)(Cl)c1cccc2sc(Cl)nc12 + hydrogen chloride (Cl) | -27.6 | -27.1 |
| CC(C)(F)C1CCC2CSCCC2C1 + methane (C) ⇌ CC(C)F + CC1CCC2CSCCC2C1 | 11.5 | 8.6 |
| CC(C)(F)C1CCC2CSCCC2C1 + chlorine (ClCl) ⇌ CC(F)(CCl)C1CCC2CSCCC2C1 + hydrogen chloride (Cl) | -24.8 | -23.6 |
| CC(C)(NO)N1CCC1 + methane (C) ⇌ ethane (CC) + CC(NO)N1CCC1 | 5.4 | 3.7 |
| CC(C)(NO)N1CCC1 + chlorine (ClCl) ⇌ CC(C)(NO)N1CCC1Cl + hydrogen chloride (Cl) | -35.2 | -35.0 |
| CC(C)(NS(=O)(=O)C1CCCN1)c1ncnc(NC(F)(F)F)n1 + chlorine (ClCl) ⇌ CC(C)(NS(=O)(=O)C1CCCN1)c1nc(Cl)nc(NC(F)(F)F)n1 + hydrogen chloride (Cl) | -31.4 | -30.2 |
| CC(C)(NS(=O)(=O)C1CCCN1)c1ncnc(NC(F)(F)F)n1 + chlorine (ClCl) ⇌ CC(CCl)(NS(=O)(=O)C1CCCN1)c1ncnc(NC(F)(F)F)n1 + hydrogen chloride (Cl) | -29.2 | -28.4 |